Tautomers, calculated (isolated molecules, 298.15 K, ±0.4 kcal/mol)

| tautomer A | tautomer B | ΔH (A to B) (kcal/mol) | ΔG (A to B) (kcal/mol) | B at equilibrium (%) |
| --- | --- | --- | --- | --- |
| N=c1cc[nH]cc1Br | Nc1ccncc1Br | -16.6 | -16.5 | >99 |
| O=[N+]([O-])C=C(O)OCO | O=C(C[N+](=O)[O-])OCO | -23.9 | -24.3 | >99 |
| O=C(C=[N+]([O-])O)OCO | O=C(C[N+](=O)[O-])OCO | -8.3 | -8.8 | >99 |
| [O-][N+](O)=C=C(O)OCO | O=C(C[N+](=O)[O-])OCO | -61.5 | -60.9 | >99 |